Geometry (calculated, isolated molecules, Å, at the energy minimum):

30
C9H17N3O
H -1.264 -2.179 -1.879
N -0.102 1.190 0.741
H -3.761 0.683 2.041
H -0.166 -1.180 -2.564
H -3.393 -0.238 3.516
H 2.442 1.921 0.082
C -3.151 -0.116 2.465
H -1.902 0.332 0.168
H -1.438 -1.991 0.762
C 1.230 -0.396 -0.636
N 1.972 -0.275 -1.884
C 2.482 1.123 -1.949
H 0.527 1.161 1.537
N -0.731 -1.332 -1.735
H 0.650 -2.463 -0.565
O -1.012 0.593 3.240
C -1.703 0.254 2.303
H -3.384 -1.025 1.912
C 0.164 -1.479 -0.592
H 2.729 -0.940 -1.936
H -0.124 1.090 -1.313
H 2.216 1.558 -2.912
C 1.795 1.878 -0.797
C 0.604 0.985 -0.504
C -1.118 0.156 0.908
H 1.886 -0.546 0.236
H 3.568 1.158 -1.859
H 1.517 2.895 -1.065
H 0.066 -1.528 1.557
C -0.601 -1.289 0.723

Structure: CC(=O)[C@@H]1C[C@@H](N)[C@H]2NCC[C@@H]2N1

58
C17H34N4OSSi
H -1.151 -0.748 1.269
C -0.711 -1.454 1.977
H 0.727 1.039 -5.537
H -0.013 0.079 -0.414
H 0.097 3.173 -2.432
S 1.496 -2.960 2.673
C -1.653 -2.642 2.163
C -0.136 0.835 -4.901
H 2.748 0.959 -1.313
C 0.058 2.169 -2.011
H -1.857 -4.462 3.294
C 0.702 -1.805 1.479
H -0.502 1.486 2.659
H 0.286 3.057 2.629
H -2.973 1.993 -0.836
N 1.601 0.526 0.910
C 1.091 1.203 -2.680
H -3.391 1.969 0.872
Si -1.053 2.719 0.571
H -1.047 -3.160 4.161
H -0.642 1.786 -4.734
H 0.142 -4.777 1.857
H -2.623 -2.260 2.484
H 1.643 -2.663 -2.401
H 2.072 2.756 0.521
C 0.664 -2.451 0.093
C 1.791 0.490 -1.526
H 0.108 -3.399 0.160
H -0.799 0.136 -5.400
H -1.820 -3.145 1.208
H 2.195 -0.536 2.487
H 1.324 4.011 -0.222
H 1.250 -4.067 -1.691
H -1.605 4.694 -0.846
C 1.562 -0.540 1.598
N 1.961 -3.336 -1.711
H -0.958 1.788 -2.158
C -1.139 -3.646 3.187
C -2.599 1.740 0.157
H 1.957 -0.567 -1.708
C 0.870 0.718 -0.322
H -0.610 -0.930 2.931
C -1.401 4.525 0.212
H -1.437 2.947 2.998
H -2.435 0.662 0.183
C 0.409 2.179 -0.514
C 0.346 0.258 -3.595
H 2.540 -3.220 0.176
N 1.594 3.042 -0.327
C -0.637 2.531 2.382
C 0.211 -4.225 2.796
H -0.570 5.170 0.503
H 1.794 1.782 -3.280
H 0.110 -1.823 -0.606
N 1.992 -2.653 -0.458
H 0.580 -4.915 3.554
H -2.276 4.857 0.774
O 0.117 -0.897 -3.292

Structure: CC(=O)[C@@H]1C[C@@H](/N=C\[C@]2(CNN)CCCCS2)[C@](N)([Si](C)(C)C)C1